Computed enthalpies of isomers of C7H15NSi (isolated molecules, 298.15 K, machine-learned potential, ±0.4 kcal/mol)

isomer: relative enthalpy (kcal/mol)
C[Si](C)(C)N1C=CCC1: 0.0
C=CC(=N)C[Si](C)(C)C: 15.1
C=C(N)/C=C/[Si](C)(C)C: 17.4
C=C(/C=C/N)[Si](C)(C)C: 20.5
C=CCC(=N)[Si](C)(C)C: 24.5
C[Si](C)(C)C#CCCN: 29.1
C=C[C@H]1N[C@@H]1[Si](C)(C)C: 39.3
C#C[C@H](N)C[Si](C)(C)C: 39.8
C=CN1C[C@H]1[Si](C)(C)C: 43.5
CN(C)/C(=C/[SiH3])C1CC1: 68.6
CN(C)[C@H]1C[C@@H]1/C=C/[SiH3]: 71.3
CN(C)/C=C(/[SiH3])C1CC1: 72.4